## Reaction enthalpies from bond strengths (calculated, isolated molecules, 298.15 K, bond dissociation enthalpies in kJ/mol, ±2 kJ/mol)

C=Cc1cccc2cc(C(F)(F)F)[nH]c12 + water, O -> C=Cc1cccc2cc(O)[nH]c12 + fluoroform, FC(F)F; broken C-C in C=Cc1cccc2cc(C(F)(F)F)[nH]c12 482, O-H in water, O 496; formed C-O in C=Cc1cccc2cc(O)[nH]c12 490, C-H in fluoroform, FC(F)F 446; ΔH 978 - 936 = 42 kJ/mol

CC=C=CC(N)=O + hydrogen sulfide, S -> NC(=O)C=C=CCS + hydrogen, [H][H]; broken C-H in CC=C=CC(N)=O 374, S-H in hydrogen sulfide, S 380; formed C-S in NC(=O)C=C=CCS 259, H-H in hydrogen, [H][H] 435; ΔH 754 - 694 = 60 kJ/mol

C=CC(O)C=CC=O + methane, C -> C=C(C)C(O)C=CC=O + hydrogen, [H][H]; broken C-H in C=CC(O)C=CC=O 462, C-H in methane, C 438; formed C-C in C=C(C)C(O)C=CC=O 427, H-H in hydrogen, [H][H] 435; ΔH 900 - 862 = 38 kJ/mol

N#CC(N)Cc1ccccc1 + chlorine, ClCl -> N#CC(N)CCl + chlorobenzene, Clc1ccccc1; broken C-C in N#CC(N)Cc1ccccc1 440, Cl-Cl in chlorine, ClCl 242; formed C-Cl in N#CC(N)CCl 354, C-Cl in chlorobenzene, Clc1ccccc1 405; ΔH 682 - 759 = -77 kJ/mol

C=CCC(N)C(=O)NCN(C)C + hydrogen chloride, Cl -> CN(C)CNC(=O)C(N)Cl + propene, C=CC; broken C-C in C=CCC(N)C(=O)NCN(C)C 255, Cl-H in hydrogen chloride, Cl 431; formed C-Cl in CN(C)CNC(=O)C(N)Cl 292, C-H in propene, C=CC 366; ΔH 686 - 658 = 28 kJ/mol

N#Cc1cccc(OCCO)c1 + methane, C -> CCCOc1cccc(C#N)c1 + water, O; broken C-O in N#Cc1cccc(OCCO)c1 400, C-H in methane, C 438; formed C-C in CCCOc1cccc(C#N)c1 381, O-H in water, O 496; ΔH 838 - 877 = -39 kJ/mol